Isomers, calculated (gas phase, 298.15 K):

C6H11NO4 (±0.5 kcal/mol)

isomer: ΔH relative to the lowest isomer listed (kcal/mol)
CCOC(=O)OCNC(C)=O: 5.7
COCOC(=O)NCC(C)=O: 25.8
CCNC(=O)OCOC(C)=O: 5.5
CCNC(=O)OCC(=O)OC: 11.4
CN(C)COC(=O)OCC=O: 39.8
CC(=O)CNC(=O)OCCO: 17.2
CC(=O)COC(=O)NCCO: 19.7
CCOC(=O)NCC(=O)OC: 9.4
CCOC(=O)NCOC(C)=O: 2.5
COCNC(=O)OCC(C)=O: 26.4
CCCOC(=O)NCC(=O)O: 0.0
CCCOC(=O)OCC(N)=O: 6.8

C8H10FNO2S2 (±0.6 kcal/mol)

CSc1cccc(S(=O)(=O)NCF)c1: 0.0
CSCNS(=O)(=O)c1cccc(F)c1: 4.1

C8H13NO (±0.5 kcal/mol)

C=CC[C@@H](CC(=C)C)N=O: 0.0
C=CCC[C@@H](CC=C)N=O: 3.0
C#CC[C@@H](N=O)C(C)(C)C: 11.4

C8H10O4 (±0.2 kcal/mol)

C=C(/C=C\OC(C)=O)OC(C)=O: 0.1
C=C(/C=C/OC(C)=O)OC(C)=O: 0.0